Distorted molecules, calculated positions (Å) and forces (eV/Å, ±0.009). Atoms in the order of the SMILES, hydrogens last

C[C@H](N=[N+]=[N-])c1ccco1

Energy above the relaxed shape: 1.870 eV

atom,x (Å),y (Å),z (Å),Fx (eV/Å),Fy (eV/Å),Fz (eV/Å)
C1,1.578,-0.924,-1.265,-2.844,0.698,2.383
C2,1.295,-0.292,0.104,-2.217,1.875,1.787
N3,1.257,-1.311,1.296,8.241,7.908,-0.872
N4,0.426,-2.045,1.241,-12.263,-11.687,-0.736
N5,-0.455,-2.890,1.198,4.030,4.024,0.284
C6,-0.094,0.487,0.167,4.701,-1.333,-0.149
C7,-1.086,0.522,-0.683,-3.469,-1.231,-1.838
C8,-2.061,1.420,-0.034,-2.385,-0.964,-3.385
C9,-1.472,1.870,1.050,0.000,1.437,0.717
O10,-0.225,1.403,1.148,0.914,-0.875,1.069
H11,2.499,-1.360,-1.190,2.077,-1.801,-0.064
H12,0.693,-1.586,-1.395,1.056,0.102,-0.647
H13,1.658,-0.144,-1.972,-0.368,0.744,-0.933
H14,1.954,0.480,0.505,0.612,-0.461,-0.542
H15,-1.273,-0.199,-1.555,0.384,1.510,1.500
H16,-3.095,1.643,-0.458,1.712,-0.230,0.947
H17,-1.751,2.609,1.757,-0.180,0.285,0.478

C=C(C)COS(C)(=O)=O

Energy above the relaxed shape: 0.329 eV

atom,x (Å),y (Å),z (Å),Fx (eV/Å),Fy (eV/Å),Fz (eV/Å)
C1,0.863,1.964,1.393,0.861,0.704,0.390
C2,0.278,0.789,1.370,-0.555,-1.990,0.974
C3,0.740,-0.409,2.197,0.881,0.631,-1.647
C4,-0.983,0.565,0.605,0.482,1.597,-2.086
O5,-0.905,-0.535,-0.364,0.343,0.333,0.227
S6,0.108,-0.344,-1.598,0.648,-0.356,1.363
C7,-0.713,-1.429,-2.648,1.823,-2.670,-1.794
O8,1.393,-0.901,-1.233,-1.261,0.758,-0.515
O9,-0.021,0.986,-2.093,0.295,0.020,0.060
H10,1.738,2.155,2.020,-0.308,-0.089,-0.269
H11,0.492,2.764,0.793,-0.107,0.443,-0.284
H12,1.001,-1.222,1.497,0.033,0.283,0.344
H13,1.616,-0.136,2.778,-0.036,-0.141,0.079
H14,-0.036,-0.775,2.817,-0.807,-0.257,0.762
H15,-1.237,1.496,0.025,0.231,-0.854,0.486
H16,-1.828,0.331,1.199,-0.609,-0.509,0.715
H17,-0.750,-2.455,-2.180,-0.032,1.254,-0.349
H18,-1.681,-1.087,-2.916,-0.716,0.418,-0.098
H19,-0.048,-1.552,-3.597,-1.167,0.424,1.642

CS[C@H](C=O)CC(C)C

Energy above the relaxed shape: 2.004 eV

atom,x (Å),y (Å),z (Å),Fx (eV/Å),Fy (eV/Å),Fz (eV/Å)
C1,-0.961,-0.548,-2.507,-0.811,-0.262,-0.607
S2,-1.472,0.878,-1.531,0.508,-0.914,-0.313
C3,0.172,1.007,-0.866,-4.419,7.819,4.894
C4,0.980,1.802,-1.752,0.805,-1.338,-1.555
O5,1.902,1.192,-2.240,1.553,0.492,-0.823
C6,0.707,0.096,0.098,1.457,-2.785,-0.152
C7,-0.205,-0.569,1.125,-0.235,0.116,-0.144
C8,-0.708,0.420,2.169,0.031,0.074,-0.019
C9,0.535,-1.723,1.790,0.059,0.051,-0.041
H10,-1.774,-0.746,-3.201,0.074,-0.218,-0.128
H11,-0.055,-0.333,-3.070,-0.014,0.055,0.008
H12,-0.809,-1.421,-1.877,-0.017,0.013,0.028
H13,-0.188,2.077,-0.006,0.723,-2.192,-1.985
H14,0.689,2.795,-2.132,-0.156,-0.078,0.479
H15,1.599,0.478,0.606,-0.131,0.232,-0.236
H16,1.068,-0.644,-0.616,0.595,-1.049,0.602
H17,-1.074,-0.972,0.596,0.005,-0.008,0.005
H18,-1.333,1.195,1.727,0.016,0.012,-0.014
H19,-1.302,-0.089,2.926,-0.007,-0.031,0.006
H20,0.132,0.904,2.673,-0.019,-0.008,-0.012
H21,1.406,-1.355,2.335,0.001,-0.008,0.006
H22,0.883,-2.447,1.054,-0.002,0.005,-0.005
H23,-0.108,-2.242,2.500,-0.014,0.024,0.005

BrC(Br)Cc1ccncc1

Energy above the relaxed shape: 1.849 eV

atom,x (Å),y (Å),z (Å),Fx (eV/Å),Fy (eV/Å),Fz (eV/Å)
Br1,1.197,0.663,2.637,-1.002,0.628,-0.254
C2,-0.446,1.504,1.681,2.101,-2.824,-0.492
Br3,-0.799,3.154,2.222,-0.768,3.020,1.566
C4,-0.124,1.511,0.212,1.340,0.134,0.250
C5,-0.048,0.111,-0.242,6.057,0.022,-0.833
C6,1.283,-0.530,-0.494,-0.167,2.390,-0.258
C7,1.367,-1.805,-1.052,1.499,-1.225,-0.374
N8,0.327,-2.605,-1.364,-3.152,3.410,0.726
C9,-0.856,-1.872,-1.181,-2.046,-5.026,-0.636
C10,-1.071,-0.619,-0.606,-3.814,-1.688,-1.391
H11,-1.201,0.776,1.899,-0.455,-0.059,0.354
H12,0.863,2.038,0.050,-1.210,-0.410,0.101
H13,-0.931,2.048,-0.267,-0.119,0.124,-0.380
H14,2.205,0.178,-0.450,-1.641,-1.680,0.235
H15,2.285,-2.393,-1.353,-0.397,1.616,0.822
H16,-1.852,-2.566,-1.426,2.681,2.091,0.493
H17,-2.123,-0.225,-0.582,1.096,-0.520,0.071

C#CC(C)(C)CC

Energy above the relaxed shape: 0.449 eV

atom,x (Å),y (Å),z (Å),Fx (eV/Å),Fy (eV/Å),Fz (eV/Å)
C1,1.061,-1.486,1.968,-0.995,1.965,-1.928
C2,0.662,-0.637,1.146,1.757,-3.776,3.323
C3,0.283,0.291,0.147,-0.208,3.218,-0.149
C4,1.469,1.233,-0.152,0.490,-1.018,-1.422
C5,-0.845,1.215,0.720,1.490,-2.306,1.644
C6,-0.129,-0.358,-1.130,-0.281,-2.034,-1.559
C7,-1.336,-1.346,-0.990,0.611,1.203,0.892
H8,1.386,-2.235,2.672,-0.203,0.482,-0.370
H9,2.308,0.658,-0.593,-0.388,0.214,0.245
H10,1.209,2.001,-0.888,-0.211,-0.125,0.195
H11,1.832,1.692,0.725,0.313,0.580,1.056
H12,-1.635,0.561,1.010,-0.829,-0.222,0.358
H13,-1.183,1.866,0.011,-0.782,1.835,-1.917
H14,-0.492,1.738,1.612,-0.001,-0.013,-0.210
H15,0.754,-0.971,-1.510,-0.978,0.895,0.285
H16,-0.387,0.412,-1.892,0.314,-0.448,0.517
H17,-2.223,-0.764,-0.719,0.028,-0.263,0.007
H18,-1.535,-1.833,-1.917,-0.069,-0.419,-0.626
H19,-1.142,-2.087,-0.200,-0.062,0.231,-0.338

C=C[C@H](CC)OC/C=C\S(C)(=O)=O

Energy above the relaxed shape: 0.470 eV

atom,x (Å),y (Å),z (Å),Fx (eV/Å),Fy (eV/Å),Fz (eV/Å)
C1,-3.140,0.918,-1.096,0.003,0.009,-0.002
C2,-2.359,-0.120,-0.804,-0.018,0.005,0.002
C3,-0.864,-0.052,-0.739,0.031,0.033,-0.037
C4,-0.201,-0.987,-1.737,-0.036,0.000,0.015
C5,-0.517,-0.621,-3.180,0.003,0.025,0.008
O6,-0.398,-0.442,0.554,0.009,-0.039,0.035
C7,-0.789,0.478,1.559,-0.061,0.039,-0.019
C8,0.049,0.247,2.783,0.003,0.005,-0.033
C9,1.377,0.341,2.864,-0.169,0.069,-0.100
S10,2.450,0.830,1.552,-2.701,2.782,-3.335
C11,2.876,-0.700,0.785,-0.049,0.064,-0.252
O12,1.657,1.706,0.508,2.822,-3.142,3.675
O13,3.627,1.358,2.177,0.089,0.164,-0.034
H14,-2.715,1.893,-1.302,-0.006,-0.017,0.007
H15,-4.216,0.823,-1.146,0.013,-0.003,0.000
H16,-2.793,-1.093,-0.596,-0.013,-0.009,-0.002
H17,-0.534,0.977,-0.929,0.010,-0.011,0.011
H18,-0.520,-2.009,-1.520,0.002,0.004,-0.003
H19,0.875,-0.940,-1.571,0.019,0.007,0.007
H20,-0.002,-1.288,-3.868,0.011,-0.011,-0.010
H21,-0.199,0.398,-3.399,-0.004,-0.014,0.005
H22,-1.585,-0.687,-3.381,-0.008,-0.001,-0.001
H23,-0.642,1.501,1.201,0.025,-0.025,0.017
H24,-1.845,0.347,1.805,0.012,-0.015,0.006
H25,-0.475,-0.023,3.693,0.020,-0.006,0.001
H26,1.910,0.155,3.787,0.056,0.036,-0.042
H27,3.536,-0.446,-0.043,-0.036,-0.007,0.023
H28,3.400,-1.318,1.509,-0.012,0.049,0.065
H29,1.962,-1.169,0.436,-0.016,0.010,-0.003

Cl[SiH2]Cc1ccco1

Energy above the relaxed shape: 5.126 eV

atom,x (Å),y (Å),z (Å),Fx (eV/Å),Fy (eV/Å),Fz (eV/Å)
Cl1,-2.396,2.978,1.963,0.584,-0.161,-0.828
Si2,-1.761,1.354,0.815,-2.397,-1.920,0.599
C3,0.031,1.037,0.542,-3.418,15.199,6.023
C4,0.417,0.018,-0.023,5.942,-14.262,-6.360
C5,1.041,-1.197,0.422,-0.627,1.647,-4.341
C6,1.368,-2.038,-0.841,-6.087,11.315,2.223
C7,0.601,-1.309,-1.775,4.916,-3.310,-5.474
O8,0.250,-0.072,-1.695,-0.670,0.964,6.583
H9,-2.450,1.183,-0.565,0.296,0.453,1.226
H10,-2.159,0.244,1.843,0.177,0.714,-1.179
H11,0.344,1.987,-0.015,-0.178,-0.840,0.225
H12,0.417,1.355,1.546,0.266,-1.100,-0.527
H13,1.367,-1.377,1.422,-0.066,0.058,0.388
H14,1.611,-2.932,-0.885,2.415,-7.966,-0.511
H15,0.886,-1.423,-2.917,-1.153,-0.790,1.954

CC(=O)Cc1ccc(N(C)C)cc1

Energy above the relaxed shape: 5.642 eV

atom,x (Å),y (Å),z (Å),Fx (eV/Å),Fy (eV/Å),Fz (eV/Å)
C1,2.571,-0.651,2.979,-1.318,-0.972,0.159
C2,3.266,-0.533,1.592,-0.539,-0.366,3.324
O3,4.130,-1.258,1.192,0.536,-0.933,-0.161
C4,2.818,0.609,0.884,-0.288,5.435,-2.763
C5,1.442,0.442,0.219,0.262,10.087,12.273
C6,1.244,-0.366,-0.623,-0.054,-12.557,-11.861
C7,-0.026,-0.770,-1.088,-1.872,1.830,-2.000
C8,-1.113,0.062,-0.685,-3.540,-6.337,-5.397
N9,-2.569,-0.322,-1.277,4.480,1.037,3.247
C10,-2.530,-0.961,-2.526,-0.427,-3.137,2.001
C11,-3.610,0.639,-1.066,8.979,5.318,5.644
C12,-0.973,0.950,0.277,-5.707,3.102,1.579
C13,0.185,1.096,0.802,8.207,3.362,2.883
H14,2.908,0.062,3.785,-0.631,-0.063,-1.373
H15,1.396,-0.738,2.851,2.403,0.749,0.314
H16,2.858,-1.591,3.406,0.158,-0.791,0.087
H17,2.759,1.588,1.534,0.221,-2.037,-0.841
H18,3.597,0.847,0.074,-1.160,-0.344,0.953
H19,2.126,-1.018,-1.120,-1.737,1.637,1.239
H20,-0.126,-1.349,-2.057,0.294,0.461,1.756
H21,-1.906,-1.945,-2.444,-1.904,1.270,-0.241
H22,-3.587,-1.005,-2.749,-0.090,-1.186,-0.725
H23,-2.081,-0.436,-3.252,1.765,2.247,-2.909
H24,-4.375,0.286,-1.464,-7.108,-2.392,-3.284
H25,-3.661,0.775,0.122,-0.609,-0.262,-2.611
H26,-3.216,1.708,-1.444,-1.522,-1.861,0.388
H27,-1.882,1.579,0.611,1.734,-1.053,-0.475
H28,0.400,2.011,1.525,-0.532,-2.243,-1.204